Calculated conformers (gas phase, atoms numbered as in the SMILES, hydrogens last, from a machine-learned potential, ±0.4 kJ/mol)

**N[C@H]1C[C@@H](C2CC2)CO1**

| conformer | shape | relative energy (kJ/mol) |
| --- | --- | --- |
| 1 | H10-N1-C2-C3 -61°; C3-C4-C5-C6 -159° | 0.0 |
| 2 | H10-N1-C2-C3 -62°; C3-C4-C5-C6 -30° | 4.4 |
| 3 | H10-N1-C2-C3 -62°; C3-C4-C5-C6 145° | 5.6 |
| 4 | H10-N1-C2-C3 -180°; C3-C4-C5-C6 -85° | 7.6 |
| 5 | H10-N1-C2-C3 58°; C3-C4-C5-C6 -87° | 8.3 |

**CC(=O)/C=C/[C@H](O)C(C)C**

| conformer | shape | relative energy (kJ/mol) |
| --- | --- | --- |
| 1 | C1-C2-C4-C5 -1°; C4-C5-C6-O7 -119°; C5-C6-O7-H17 57°; C5-C6-C8-C9 178° | 0.0 |
| 2 | C1-C2-C4-C5 -174°; C4-C5-C6-O7 9°; C5-C6-O7-H17 64°; C5-C6-C8-C9 66° | 2.5 |
| 3 | C1-C2-C4-C5 0°; C4-C5-C6-O7 9°; C5-C6-O7-H17 59°; C5-C6-C8-C9 62° | 2.6 |
| 4 | C1-C2-C4-C5 2°; C4-C5-C6-O7 1°; C5-C6-O7-H17 172°; C5-C6-C8-C9 -174° | 3.8 |
| 5 | C1-C2-C4-C5 -1°; C4-C5-C6-O7 -138°; C5-C6-O7-H17 -178°; C5-C6-C8-C9 -72° | 4.9 |